Calculated electron affinities of radicals (isolated molecules, 298.15 K, ±0.5 kcal/mol)

radical	anion	electron affinity (kcal/mol)
CN(C)CC(=O)[C]1CCCN1	CN(C)CC(=O)[C-]1CCCN1	21.5
CN(C)C1NC[N]C2CCC21	CN(C)C1NC[N-]C2CCC21	26.4
CN(C)C1[N]CCC2SCC21	CN(C)C1[N-]CCC2SCC21	29.1
CN(C)C1[N]CNC2CCC21	CN(C)C1[N-]CNC2CCC21	29.7
CN(C)CC(=N[O])c1cc[nH]c1	CN(C)CC(=N[O-])c1cc[nH]c1	37.8
CN(C)[CH]C(=O)Nc1nnc(F)o1	CN(C)[CH-]C(=O)Nc1nnc(F)o1	40.6
CN(C)C1OCCCCC1C[O]	CN(C)C1OCCCCC1C[O-]	49.6
CN(C)CC(=NO)C1=C[N]C=C1	CN(C)CC(=NO)c1cc[n-]c1	59.9
CN(C)CC(=O)[N]c1nnc(F)o1	CN(C)CC(=O)[N-]c1nnc(F)o1	79.6